Vibrations of O=[N+]([O-])[C@H]1CCC=C[C@H]1[C@H]1CO1, C8H11NO3 (computed, gas phase, harmonic)

Frequencies (harmonic, cm-1): 58, 72, 84, 142, 162, 210, 252, 294, 327, 372, 454, 502, 508, 578, 675, 711, 750, 796, 827, 871, 884, 900, 928, 958, 995, 1008, 1035, 1038, 1074, 1099, 1127, 1148, 1164, 1172, 1203, 1239, 1262, 1288, 1299, 1318, 1334, 1349, 1376, 1396, 1411, 1423, 1454, 1488, 1506, 1533, 1606, 1702, 3026, 3059, 3071, 3082, 3096, 3120, 3124, 3138, 3167, 3189, 3219
Zero-point energy: 494 kJ/mol
Entropy at 298.15 K (vibrations below 60 cm^-1 counted as 60): 429.3 J/(mol K)
Rotational constants (GHz): 1.178, 0.964, 0.625